Geometry and vibrations, calculated (gas phase, Å, at the energy minimum)

**COC(=O)[C@@H]1CC[C@H]1C(F)F, C7H10F2O2**

Frequencies (harmonic, cm-1): 20, 62, 71, 133, 143, 155, 168, 236, 287, 305, 360, 487, 536, 556, 674, 723, 771, 803, 852, 922, 945, 980, 1002, 1045, 1075, 1092, 1127, 1140, 1186, 1188, 1216, 1225, 1228, 1252, 1258, 1272, 1281, 1366, 1392, 1411, 1444, 1482, 1491, 1497, 1508, 1514, 1787, 3067, 3076, 3086, 3088, 3097, 3104, 3143, 3149, 3155, 3182
Zero-point energy: 105.5 kcal/mol
Entropy at 298.15 K (vibrations below 60 cm^-1 counted as 60): 441.6 J/(mol K)
Rotational constants (GHz): 2.142, 0.590, 0.539

21
C7H10F2O2
H -0.08 -0.59 4.27
O -1.59 0.63 1.15
F -1.16 0.09 -3.51
H 0.37 -1.39 -0.14
H -0.71 1.25 -1.21
H -1.66 -0.62 3.45
C 1.29 0.53 -1.75
C 1.62 0.39 -0.25
H -2.04 -0.71 -1.92
O 0.04 -0.45 2.27
C 0.25 -0.31 -0.06
F -0.45 -1.73 -2.53
C -0.67 -0.16 3.48
C -1.04 -0.52 -2.30
H 1.68 -0.31 -2.33
C -0.55 0.02 1.15
H -0.78 0.91 3.61
C -0.20 0.31 -1.39
H 1.55 1.46 -2.25
H 2.51 -0.17 0.03
H 1.64 1.36 0.25

**CC(=O)Cc1cccc(/C=C\C(=O)O)c1, C12H12O3**

Frequencies (harmonic, cm-1): 29, 33, 38, 56, 76, 114, 156, 167, 201, 244, 302, 320, 375, 403, 446, 473, 510, 529, 550, 580, 616, 641, 707, 736, 740, 755, 803, 822, 841, 880, 906, 918, 935, 977, 997, 1013, 1018, 1030, 1050, 1115, 1158, 1161, 1174, 1192, 1238, 1263, 1270, 1306, 1330, 1341, 1351, 1401, 1465, 1472, 1480, 1484, 1491, 1522, 1627, 1654, 1683, 1773, 1791, 3039, 3060, 3110, 3128, 3145, 3163, 3176, 3186, 3203, 3204, 3213, 3776
Zero-point energy: 134.6 kcal/mol
Entropy at 298.15 K (vibrations below 60 cm^-1 counted as 60): 505.7 J/(mol K)
Rotational constants (GHz): 0.839, 0.414, 0.295

27
C12H12O3
H 0.92 0.29 -0.88
C 1.07 1.73 2.22
H 1.00 1.67 3.30
C -0.26 2.50 0.16
C -2.89 -0.17 -0.48
C -0.10 2.50 1.67
O -0.90 3.07 2.38
O 2.01 -1.31 0.51
C -0.73 -1.07 -1.10
C 0.02 -2.20 -1.63
C -0.91 1.20 -0.27
H -2.59 -2.13 -1.28
H -2.88 1.84 0.29
H -0.89 3.35 -0.11
C -2.29 1.03 -0.11
C -0.15 0.16 -0.76
H 1.13 0.74 1.78
H 0.71 2.60 -0.32
H -3.96 -0.29 -0.37
O 3.35 -2.87 -0.38
C 2.19 -2.17 -0.32
H 1.99 2.25 1.95
H 3.90 -2.52 0.33
H -0.52 -2.79 -2.36
C -2.12 -1.20 -0.98
H 1.61 -3.53 -1.89
C 1.26 -2.66 -1.35

**C#CCOC(=O)c1cccc(Br)c1, C10H7BrO2**

Frequencies (harmonic, cm-1): 27, 57, 65, 100, 141, 169, 207, 242, 304, 311, 312, 339, 431, 454, 495, 563, 647, 659, 685, 689, 736, 760, 825, 878, 924, 949, 995, 1006, 1015, 1020, 1026, 1094, 1111, 1156, 1183, 1267, 1285, 1322, 1334, 1408, 1448, 1501, 1512, 1618, 1642, 1781, 2192, 3073, 3118, 3197, 3213, 3220, 3229, 3463
Zero-point energy: 89.2 kcal/mol
Entropy at 298.15 K (vibrations below 60 cm^-1 counted as 60): 471.1 J/(mol K)
Rotational constants (GHz): 0.845, 0.299, 0.221

20
C10H7BrO2
C 2.57 -0.11 1.40
H 0.22 1.02 -2.73
C -0.32 0.25 -0.82
H 2.94 0.91 1.35
Br -4.04 -0.84 0.62
H -3.95 0.17 -2.14
H -1.13 -0.53 1.01
O 1.22 -0.15 0.91
C -2.93 0.19 -1.78
C 1.09 0.30 -0.35
H 2.58 -1.39 4.89
H -2.12 0.97 -3.60
C -1.90 0.65 -2.59
C -2.64 -0.22 -0.49
O 2.02 0.69 -1.02
H 3.20 -0.73 0.76
C 2.56 -0.61 2.77
C -0.59 0.68 -2.12
C 2.57 -1.03 3.90
C -1.35 -0.20 0.01

**N=C(Cc1ccc(Cl)cc1)c1cccs1, C12H10ClNS**

Frequencies (harmonic, cm-1): 25, 27, 43, 64, 129, 163, 171, 253, 256, 344, 367, 414, 416, 438, 456, 511, 552, 596, 636, 643, 672, 711, 723, 764, 766, 822, 836, 844, 873, 876, 882, 920, 946, 967, 978, 984, 1037, 1073, 1100, 1121, 1121, 1179, 1198, 1200, 1234, 1265, 1312, 1315, 1340, 1388, 1402, 1439, 1472, 1479, 1533, 1567, 1622, 1648, 1668, 3040, 3084, 3179, 3181, 3213, 3213, 3214, 3227, 3250, 3456
Zero-point energy: 118.4 kcal/mol
Entropy at 298.15 K (vibrations below 60 cm^-1 counted as 60): 485.8 J/(mol K)
Rotational constants (GHz): 2.013, 0.165, 0.161

25
C12H10ClNS
H -3.00 2.25 2.57
C -2.22 0.50 -0.78
H 0.22 1.80 -0.50
C -3.32 1.34 -0.68
C -1.68 0.91 1.52
C -2.77 1.76 1.64
C -3.59 1.96 0.53
C 4.55 -1.48 -0.91
C 2.26 -0.71 -0.46
H 0.06 -1.06 1.15
H -3.97 1.51 -1.53
Cl -4.97 3.00 0.67
C 2.44 -2.04 -0.18
H -0.39 -1.44 -0.49
C 3.76 -2.49 -0.44
H 1.65 -2.67 0.20
H 4.10 -3.50 -0.28
C 1.05 0.11 -0.33
H -2.01 0.01 -1.72
C -1.39 0.27 0.31
S 3.72 0.00 -1.04
C -0.18 -0.61 0.19
H 5.59 -1.54 -1.18
N 1.12 1.35 -0.64
H -1.04 0.76 2.38

**C#CCC[C@@H](CC=O)C(N)=O, C8H11NO2**

Frequencies (harmonic, cm-1): 38, 43, 60, 117, 154, 168, 183, 233, 267, 293, 340, 371, 456, 468, 552, 599, 607, 642, 652, 686, 698, 773, 793, 867, 896, 921, 1007, 1033, 1078, 1109, 1120, 1139, 1208, 1220, 1254, 1300, 1320, 1365, 1382, 1399, 1421, 1436, 1453, 1480, 1491, 1634, 1757, 1774, 2173, 2947, 3020, 3047, 3055, 3057, 3073, 3098, 3108, 3464, 3574, 3711
Zero-point energy: 112.3 kcal/mol
Entropy at 298.15 K (vibrations below 60 cm^-1 counted as 60): 454.1 J/(mol K)
Rotational constants (GHz): 1.410, 0.757, 0.672

22
C8H11NO2
H -2.05 -1.42 -0.46
C -1.11 -1.18 -0.97
O -1.73 0.79 1.48
H 0.80 0.72 2.29
H 0.94 -1.84 0.63
H -1.85 2.71 -0.09
H -0.60 -2.14 -1.10
C -1.13 0.89 0.42
H 4.16 1.17 -0.23
H -0.39 -1.36 1.69
O -1.05 0.36 -2.81
H -2.06 -1.36 -2.95
H -0.87 1.96 -1.30
H 1.75 -0.70 2.68
C 0.39 -0.99 1.03
C 1.35 -0.11 1.85
C -0.26 -0.23 -0.12
N -1.19 2.01 -0.34
C 2.46 0.40 1.05
H 0.52 0.20 -0.76
C 3.36 0.80 0.36
C -1.44 -0.68 -2.35

**CCO[C@@]1(S[C@@]2(C(C)(C)C)CCCCO2)OCCS1, C14H26O3S2**

Frequencies (harmonic, cm-1): 26, 32, 58, 67, 81, 86, 122, 128, 149, 170, 185, 212, 220, 234, 242, 251, 258, 274, 308, 316, 326, 341, 350, 361, 367, 395, 410, 428, 446, 462, 502, 509, 519, 570, 574, 590, 682, 729, 785, 821, 830, 836, 853, 877, 892, 914, 919, 945, 948, 959, 963, 966, 967, 999, 1037, 1041, 1049, 1069, 1071, 1084, 1102, 1115, 1142, 1145, 1152, 1175, 1190, 1196, 1216, 1240, 1249, 1254, 1275, 1282, 1298, 1303, 1306, 1322, 1368, 1375, 1389, 1394, 1397, 1399, 1401, 1412, 1427, 1428, 1475, 1484, 1485, 1489, 1492, 1496, 1499, 1502, 1508, 1509, 1510, 1512, 1516, 1528, 1534, 3031, 3033, 3034, 3038, 3039, 3039, 3042, 3046, 3048, 3055, 3069, 3082, 3091, 3092, 3100, 3106, 3108, 3112, 3116, 3119, 3125, 3129, 3134, 3137, 3137, 3159
Zero-point energy: 245.2 kcal/mol
Entropy at 298.15 K (vibrations below 60 cm^-1 counted as 60): 622.3 J/(mol K)
Rotational constants (GHz): 0.452, 0.255, 0.239

45
C14H26O3S2
C -2.73 -0.97 2.37
C 1.57 1.35 2.37
H 2.31 -2.52 -0.45
C 2.64 -1.18 -2.09
H -3.35 0.76 -0.78
C 2.23 2.51 0.27
S 0.19 -1.19 0.82
S -2.27 -2.67 0.46
H -4.38 -1.99 1.41
H -3.58 -0.94 -1.22
C 1.24 1.51 0.89
H 1.00 -0.18 -3.10
H 0.91 0.62 2.84
H 2.60 1.04 2.52
C -2.94 -0.07 -1.36
H -0.47 2.16 -0.29
H 2.77 -0.92 1.34
C 2.69 -0.54 0.32
H -2.40 -0.56 -3.38
H 3.98 -1.99 -0.60
H -3.45 -3.02 2.52
C 1.32 0.15 0.14
H 3.35 -0.40 -2.39
C -2.79 0.29 -2.81
H -2.10 1.13 -2.93
H 2.02 2.66 -0.79
H -0.90 1.54 1.30
O -2.32 -0.19 1.27
C -3.39 -2.21 1.79
H 2.73 -2.00 -2.81
C -1.56 -0.94 0.36
C -0.16 2.11 0.75
O 1.08 0.45 -1.21
H -3.41 -0.36 2.95
H 3.46 0.22 0.20
H 2.13 3.46 0.78
H -0.15 3.13 1.15
C 1.24 -0.62 -2.14
C 2.94 -1.66 -0.68
H 0.50 -1.40 -1.92
H 1.43 2.30 2.87
H -3.76 0.57 -3.23
H -1.86 -1.25 2.98
O -1.62 -0.37 -0.87
H 3.26 2.19 0.37